Computed geometry (isolated molecules, Å, at the energy minimum):

48
C15H26N4O2S
C -0.888 -0.232 -2.382
O 3.948 -1.626 -2.989
H -0.504 0.948 -3.992
C -1.022 1.116 0.572
C -2.071 -1.316 0.680
H -1.645 2.665 1.939
H -0.122 3.043 1.119
H 0.462 -3.139 2.492
H 1.555 -0.842 -2.942
H -0.596 -3.686 3.792
H -3.011 1.835 0.412
H -2.599 3.172 -1.572
C -1.184 -1.814 2.901
H -2.375 0.330 2.017
S 4.235 -0.615 -2.022
N -1.224 0.870 -3.285
C 1.469 0.898 0.455
N -1.804 2.840 -1.041
C 1.523 -0.333 -1.988
H -1.833 -3.344 1.462
H -3.026 -1.168 0.176
H -0.629 -1.097 -2.993
C 2.710 -0.103 -1.314
O 5.157 -0.824 -0.952
H 1.476 1.360 1.429
H 0.539 -2.361 4.079
C -1.554 -0.071 1.409
H -2.545 0.912 -0.995
C -0.131 -2.807 3.346
H 0.252 -0.882 1.816
C 2.691 0.512 -0.073
H -1.774 -0.520 -1.828
C -0.705 2.244 1.576
H -1.334 -1.624 -0.063
H 4.805 0.527 -3.840
H 3.607 0.665 0.478
N 4.748 0.712 -2.849
N -0.564 -0.598 2.353
H 5.607 1.074 -2.464
H -3.157 -2.450 2.193
H -1.775 -1.508 3.767
H -1.544 3.590 -0.415
C -2.184 1.647 -0.285
H -1.204 1.741 -2.763
C -2.143 -2.358 1.805
H -0.168 1.869 2.442
C 0.243 0.696 -0.202
C 0.285 0.051 -1.461
SMILES: C[C@@H]1CC[C@H]([C@](C)(CN)c2ccc(S(N)(=O)=O)cc2CN)N1